Tautomers, computed (isolated molecules, 298.15 K, ±0.5 kcal/mol):

tautomer A: tautomer B | ΔH (A to B) (kcal/mol) | ΔG (A to B) (kcal/mol)
CN(CC(C)(C)C)C(O)=Cc1ccc(Cl)cc1: CN(CC(C)(C)C)C(=O)Cc1ccc(Cl)cc1 | -20.4 | -20.6
CN(CC(F)(F)F)C(O)=CBr: CN(CC(F)(F)F)C(=O)CBr | -20.1 | -21.0
CN(CC(F)(F)F)C(O)=CC#N: CN(CC(F)(F)F)C(=O)CC#N | -12.1 | -12.8
CN(CC(F)(F)F)C(=O)C=C(O)O: CN(CC(F)(F)F)C(=O)CC(=O)O | -6.8 | -7.4
CN(CC(F)(F)F)C(O)=CC(=O)O: CN(CC(F)(F)F)C(=O)CC(=O)O | -4.8 | -5.5
CN(CC(F)(F)F)C(O)=CC(F)(F)F: CN(CC(F)(F)F)C(=O)CC(F)(F)F | -18.0 | -18.8
CN(CC(F)(F)F)C(O)=CC1CC1: CN(CC(F)(F)F)C(=O)CC1CC1 | -20.3 | -21.2
CN(CC(F)(F)F)C(=O)C=CO: CN(CC(F)(F)F)C(=O)CC=O | 4.1 | 2.9
CN(CC(F)(F)F)C(O)=CC=O: CN(CC(F)(F)F)C(=O)CC=O | -0.5 | -2.0
CN(CC(F)(F)F)C(O)=CO: CN(CC(F)(F)F)C(=O)CO | -24.3 | -24.5
CN(CC(F)(F)F)C(O)C=O: CN(CC(F)(F)F)C(=O)CO | -17.4 | -17.5